Enthalpies of isomers, calculated (isolated molecules, 298.15 K)

**C8H12BrN (±0.009 eV)**

{"isomer": "CN(C)/C=C/C=C/C=C\\Br", "enthalpy_above_the_lowest_of_these_ev": 0.000}
{"isomer": "CN(C)/C=C/C=C/C=C/Br", "enthalpy_above_the_lowest_of_these_ev": 0.033}
{"isomer": "CN(C)/C=C/C=C\\C=C/Br", "enthalpy_above_the_lowest_of_these_ev": 0.064}
{"isomer": "CN(C)/C=C/C=C\\C=C\\Br", "enthalpy_above_the_lowest_of_these_ev": 0.084}

**C10H13F3N4O2 (±0.013 eV)**

{"isomer": "FC(F)(F)c1nnc(OCN2CC[C@@H]3NCC[C@@H]32)o1", "enthalpy_above_the_lowest_of_these_ev": 0.000}
{"isomer": "FC(F)(F)c1nnc(OCN2CC[C@@H]3NCC[C@H]32)o1", "enthalpy_above_the_lowest_of_these_ev": 0.579}

**C7H14Si (±0.016 eV)**

{"isomer": "C=CC(=C)[Si](C)(C)C", "enthalpy_above_the_lowest_of_these_ev": 0.000}
{"isomer": "CCC#C[Si](C)(C)C", "enthalpy_above_the_lowest_of_these_ev": 0.100}
{"isomer": "C=C[C@@H]1CC[C@H]([SiH3])C1", "enthalpy_above_the_lowest_of_these_ev": 0.836}
{"isomer": "C=C([SiH3])/C=C/C(C)C", "enthalpy_above_the_lowest_of_these_ev": 1.124}
{"isomer": "C=CCC[C@@H]([SiH3])C=C", "enthalpy_above_the_lowest_of_these_ev": 1.469}
{"isomer": "CC(C)(C)C#CC[SiH3]", "enthalpy_above_the_lowest_of_these_ev": 1.568}
{"isomer": "[SiH3][C@@H]1C[C@H]1C1CCC1", "enthalpy_above_the_lowest_of_these_ev": 1.811}
{"isomer": "[SiH3][C@@H]1CC[C@H]1C1CC1", "enthalpy_above_the_lowest_of_these_ev": 1.883}

**C14H13ClO (±0.011 eV)**

{"isomer": "C#CC/C=C/[C@@H](OC=C)c1ccc(Cl)cc1", "enthalpy_above_the_lowest_of_these_ev": 0.000}
{"isomer": "C#CC/C=C\\[C@@H](OC=C)c1ccc(Cl)cc1", "enthalpy_above_the_lowest_of_these_ev": 0.070}

**C6H10NP (±0.016 eV)**

{"isomer": "N#CC[P@@H]C1CCC1", "enthalpy_above_the_lowest_of_these_ev": 0.000}
{"isomer": "N#CC[P@@H]CC1CC1", "enthalpy_above_the_lowest_of_these_ev": 0.014}

**C9H12O3 (±0.01 eV)**

{"isomer": "C=CO[C@@H](/C=C/[C@H]1CO1)C(C)=O", "enthalpy_above_the_lowest_of_these_ev": 0.000}
{"isomer": "C=CO[C@@H](/C=C/[C@@H]1CO1)C(C)=O", "enthalpy_above_the_lowest_of_these_ev": 0.000}
{"isomer": "C=CO[C@@H](/C=C\\[C@H]1CO1)C(C)=O", "enthalpy_above_the_lowest_of_these_ev": 0.079}
{"isomer": "C=CO[C@@H](/C=C\\[C@@H]1CO1)C(C)=O", "enthalpy_above_the_lowest_of_these_ev": 0.090}

**C9H9FS (±0.02 eV)**

{"isomer": "F[C@@H]1CCC=C1c1cccs1", "enthalpy_above_the_lowest_of_these_ev": 0.000}
{"isomer": "FCc1cccc(/C=C/S)c1", "enthalpy_above_the_lowest_of_these_ev": 0.134}
{"isomer": "C=Cc1cccc(SC)c1F", "enthalpy_above_the_lowest_of_these_ev": 0.222}
{"isomer": "FC[C@H]1[C@@H]2[C@@H](c3cccs3)[C@H]12", "enthalpy_above_the_lowest_of_these_ev": 2.083}

**C10H19N (±0.009 eV)**

{"isomer": "C/N=C(\\CC1CCC1)C(C)C", "enthalpy_above_the_lowest_of_these_ev": 0.000}
{"isomer": "C/N=C(/CC1CCC1)C(C)C", "enthalpy_above_the_lowest_of_these_ev": 0.025}